**Tautomeric equilibria, computed (gas phase, 298.15 K, machine-learned potential, ±0.4 kcal/mol)**

tautomer A	tautomer B	ΔH (A to B) (kcal/mol)	ΔG (A to B) (kcal/mol)
OC(O)=C1CCCC(F)C1	O=C(O)C1CCCC(F)C1	-25.6	-24.9
CC(O)=NC1CC(S(C)(=O)=O)CC=C1O	CC(=O)NC1CC(S(C)(=O)=O)CCC1=O	-23.4	-23.5
C=C(O)NC1=C(O)CCC(S(C)(=O)=O)C1	CC(=O)NC1CC(S(C)(=O)=O)CCC1=O	-33.2	-33.1
C=C(O)NC1CC(S(C)(=O)=O)CC=C1O	CC(=O)NC1CC(S(C)(=O)=O)CCC1=O	-36.8	-36.9
CC(O)=NC1=C(O)CCC(S(C)(=O)=O)C1	CC(=O)NC1CC(S(C)(=O)=O)CCC1=O	-17.5	-18.1
CN(C)C=C(O)OCCc1ccccc1	CN(C)CC(=O)OCCc1ccccc1	-21.1	-20.6
CC(C)C=C(O)NO	CC(C)CC(O)N=O	2.0	2.2
CC(C)CC(O)=NO	CC(C)CC(O)N=O	23.7	23.8
CC(C)CC(=O)NO	CC(C)CC(O)N=O	25.3	25.3
O=C(C=CO)OCCl	O=CCC(=O)OCCl	2.2	0.9
CN=C(O)OC=C(N)O	CNC(=O)OCC(N)=O	-42.0	-42.7
CNC(=O)OCC(=N)O	CNC(=O)OCC(N)=O	-11.4	-11.9
CNC(=O)OC=C(N)O	CNC(=O)OCC(N)=O	-24.3	-24.3
CN=C(O)OCC(N)=O	CNC(=O)OCC(N)=O	-19.2	-19.6